Dissociation curves of c1ccncc1 and Oc1ccccn1, N···H (calculated, gas phase, molecules kept rigid in the shapes that they have in contact, zero with the same shapes far apart, machine-learned potential, ±0.004 eV):

distance (Å)  interaction energy (eV)
1.38          -0.119
1.58          -0.435
1.78          -0.503
1.98          -0.468
2.18          -0.398
2.48          -0.289
2.78          -0.202
3.28          -0.109
3.78          -0.060
4.78          -0.021
5.78          -0.007
7.78          -0.001